Geometry, computed (gas phase, Å, at the energy minimum)

C#CC/N=C\C=C\C#CC, C9H9N

Rotational constants (GHz): 2.471, 0.523, 0.452

19
C#CC/N=C\C=C\C#CC
C 1.3977 0.5192 0.2082
H -0.7529 -2.6202 -1.0157
C 1.1017 -1.8497 0.6625
H -0.6017 4.5257 -0.7606
C 0.6266 -0.5814 0.1227
H -3.4846 -1.5174 2.0101
C 0.3492 4.2141 -1.1889
H 1.1024 4.9541 -0.9272
C -0.7787 -3.0819 -0.0247
C -2.7187 -1.9620 1.4250
C 0.7248 2.8954 -0.6933
H 2.3708 0.4433 0.6814
H -0.9992 -4.1375 -0.1661
H 0.2446 4.1999 -2.2724
C 1.0197 1.7961 -0.2843
N 0.5266 -2.9909 0.6405
H 2.0743 -1.8150 1.1504
C -1.8508 -2.4740 0.7643
H -0.3519 -0.5177 -0.3319

CSCNS(=O)(=O)c1cccc(CN)c1, C9H14N2O2S2

Rotational constants (GHz): 0.922, 0.233, 0.221

29
CSCNS(=O)(=O)c1cccc(CN)c1
H -2.1333 2.8259 1.7737
N 1.2985 -1.7634 -0.6720
O 0.5582 -0.5614 -2.6655
C 1.0772 -2.4163 0.6115
H 0.5364 1.6117 -1.3406
H 2.4141 -4.1738 -1.1831
H -0.9211 5.6963 0.2611
H 0.3769 3.8796 -0.7909
H 2.0870 -1.1306 -0.6966
C -1.6871 -0.2553 0.4218
S 2.5007 -3.4008 1.0890
H -1.9054 4.6879 -0.5497
N -1.2911 4.7559 0.2515
O -0.9310 -2.2485 -1.5802
C -0.7275 2.3761 0.2276
H 0.9119 -1.7040 1.4233
H 0.1984 -3.0498 0.5112
H -2.0644 -1.2669 0.4612
C -0.2047 3.7872 0.1323
C 2.4113 -4.6493 -0.2062
H 0.4841 3.9659 0.9606
H 3.2924 -5.2773 -0.1048
H 1.5178 -5.2577 -0.0886
C -1.7245 2.0452 1.1484
C -2.2008 0.7438 1.2431
H -2.9809 0.5055 1.9518
C -0.2141 1.3803 -0.5960
S 0.0128 -1.1822 -1.5041
C -0.6919 0.0760 -0.4896